# Computed bonds broken and formed (isolated molecules, 298.15 K, bond dissociation enthalpies in kJ/mol, from a machine-learned potential, ±2 kJ/mol)

COC(=O)C=CCC(F)(F)F + hydrogen, [H][H] -> CC=CC(=O)OC + fluoroform, FC(F)F; broken C-C in COC(=O)C=CCC(F)(F)F 349.0, H-H in hydrogen, [H][H] 435.4; formed C-H in CC=CC(=O)OC 359.3, C-H in fluoroform, FC(F)F 446.1; ΔH 784.4 - 805.4 = -21.0 kJ/mol

COC(=O)C=CCCN + chloromethane, CCl -> CCC=CC(=O)OC + NCCl; broken C-C in COC(=O)C=CCCN 278.4, C-Cl in chloromethane, CCl 349.7; formed C-C in CCC=CC(=O)OC 307.9, C-Cl in NCCl 342.8; ΔH 628.1 - 650.7 = -22.6 kJ/mol

COC(=O)C=CC[N+](=O)[O-] + methane, C -> CC=CC(=O)OC + nitromethane, C[N+](=O)[O-]; broken C-C in COC(=O)C=CC[N+](=O)[O-] 424.2, C-H in methane, C 438.0; formed C-C in CC=CC(=O)OC 435.2, C-H in nitromethane, C[N+](=O)[O-] 422.7; ΔH 862.2 - 857.9 = 4.3 kJ/mol